Vibrations of NCc1ccc2ccoc2c1, C9H9NO (calculated, gas phase, harmonic)

Harmonic vibrations (cm^-1): 41, 98, 222, 224, 248, 317, 375, 426, 445, 512, 595, 604, 669, 746, 754, 781, 798, 835, 875, 880, 885, 902, 912, 965, 968, 1058, 1096, 1124, 1144, 1155, 1177, 1219, 1292, 1299, 1348, 1370, 1387, 1394, 1470, 1498, 1525, 1575, 1631, 1666, 1670, 3054, 3102, 3169, 3191, 3198, 3261, 3287, 3490, 3573
Zero-point energy: 427.7 kJ/mol
Entropy at 298.15 K (vibrations below 60 cm^-1 counted as 60): 388.9 J/(mol K)
Rotational constants (GHz): 2.887, 0.724, 0.609